Bonds broken and formed (computed, isolated molecules, 298.15 K, bond dissociation enthalpies in kJ/mol, machine-learned potential, ±2 kJ/mol)

C=CCSC=CS + CCl → C + C=CC(Cl)SC=CS
Broken: H-C in C=CCSC=CS 344.3, C-Cl in CCl 349.7
Formed: H-C in C 438.0, C-Cl in C=CC(Cl)SC=CS 269.8
ΔH = 694.0 - 707.8 = -13.8 kJ/mol